## Computed bonds broken and formed (gas phase, 298.15 K, bond dissociation enthalpies in kcal/mol, from a machine-learned potential, ±0.5 kcal/mol)

CSc1ncc(C=O)cn1 + [H][H] -> CSc1ncccn1 + C=O; broken C-C in CSc1ncc(C=O)cn1 100.1, H-H in [H][H] 104.1; formed C-H in CSc1ncccn1 115.1, C-H in C=O 88.1; ΔH 204.2 - 203.2 = 1.0 kcal/mol